Conformers, computed (isolated molecules, atoms numbered as in the SMILES, hydrogens last, ±0.4 kJ/mol):

**O=C(/C=C(\O)OC(F)(F)F)CF**

conformer,shape,energy above the lowest (kJ/mol)
1,O1-C2-C3-C4 0°; C3-C4-O5-H14 0°; C3-C4-O6-C7 -180°; C4-O6-C7-F8 -61°; O1-C2-C11-F12 180°; hydrogen bond O5-H···O1 1.49 Å,0.0
2,O1-C2-C3-C4 0°; C3-C4-O5-H14 0°; C3-C4-O6-C7 1°; C4-O6-C7-F8 61°; O1-C2-C11-F12 179°; hydrogen bond O5-H···O1 1.55 Å,1.4
3,O1-C2-C3-C4 0°; C3-C4-O5-H14 0°; C3-C4-O6-C7 -180°; C4-O6-C7-F8 -62°; O1-C2-C11-F12 -1°; hydrogen bond O5-H···O1 1.54 Å,11.3
4,O1-C2-C3-C4 0°; C3-C4-O5-H14 0°; C3-C4-O6-C7 -1°; C4-O6-C7-F8 -180°; O1-C2-C11-F12 1°; hydrogen bond O5-H···O1 1.58 Å,12.2

16
O=C(/C=C(\O)OC(F)(F)F)CF conformer 1, 0.0 kJ/mol
O 0.8755 -0.1667 -1.9700
C 1.3517 -0.3698 -0.8323
C 0.6088 -0.2034 0.3653
C -0.6902 0.2011 0.2179
O -1.2577 0.4316 -0.9197
O -1.4367 0.3737 1.3308
C -2.7460 0.7767 1.2298
F -2.8566 1.9633 0.6610
F -3.1972 0.8523 2.4649
F -3.4809 -0.0915 0.5588
C 2.7899 -0.8144 -0.7780
F 3.2191 -1.0036 0.5170
H 1.0316 -0.3814 1.3364
H -0.5111 0.2389 -1.6077
H 3.4114 -0.0552 -1.2502
H 2.8883 -1.7514 -1.3240

16
O=C(/C=C(\O)OC(F)(F)F)CF conformer 2, 1.4 kJ/mol
O -1.9387 -0.7098 -1.2634
C -1.3973 -0.6292 -0.1469
C -0.1087 -0.0567 0.0751
C 0.5469 0.4232 -1.0234
O 0.0726 0.3871 -2.2292
O 1.7705 1.0053 -1.0437
C 2.4964 1.1412 0.1037
F 2.7697 -0.0299 0.6610
F 3.6235 1.7263 -0.2335
F 1.8745 1.8927 1.0013
C -2.1802 -1.1741 1.0216
F -1.4835 -1.0668 2.2051
H 0.3047 -0.0149 1.0642
H -0.8349 -0.0544 -2.1352
H -3.1117 -0.6167 1.1082
H -2.4037 -2.2232 0.8352

16
O=C(/C=C(\O)OC(F)(F)F)CF conformer 3, 11.3 kJ/mol
O 1.6648 1.1509 0.7889
C 1.2846 -0.0035 1.0263
C 0.1427 -0.5947 0.3959
C -0.5331 0.1752 -0.5019
O -0.2127 1.3923 -0.8150
O -1.6157 -0.3528 -1.1189
C -2.3205 0.3893 -2.0338
F -2.8428 1.4759 -1.4948
F -3.2972 -0.3888 -2.4545
F -1.5773 0.7379 -3.0683
C 2.0326 -0.8607 2.0211
F 3.1036 -0.1955 2.5422
H -0.1814 -1.5995 0.6057
H 0.6134 1.5836 -0.2475
H 2.3816 -1.7672 1.5236
H 1.3574 -1.1424 2.8310

16
O=C(/C=C(\O)OC(F)(F)F)CF conformer 4, 12.2 kJ/mol
O -1.4185 0.5955 -1.8720
C -0.8192 0.9907 -0.8688
C -0.0464 0.1306 -0.0122
C 0.0167 -1.1879 -0.3455
O -0.5736 -1.7111 -1.3777
O 0.6861 -2.1636 0.3205
C 1.4068 -1.8728 1.4386
F 1.9406 -3.0005 1.8486
F 0.6475 -1.3797 2.4092
F 2.3779 -1.0015 1.1951
C -0.8646 2.4505 -0.4767
F -1.6403 3.1699 -1.3373
H 0.4552 0.5258 0.8525
H -1.0479 -0.9403 -1.8219
H 0.1497 2.8542 -0.4851
H -1.2700 2.5402 0.5328

**O=C(/C=C(\O)Oc1ccccc1)CCF**

conformer,shape,energy above the lowest (kJ/mol)
1,O1-C2-C3-C4 1°; C3-C4-O5-H17 0°; C3-C4-O6-C7 2°; C4-O6-C7-C8 -95°; O1-C2-C13-C14 25°; hydrogen bond O5-H···O1 1.55 Å,0.0
2,O1-C2-C3-C4 0°; C3-C4-O5-H17 0°; C3-C4-O6-C7 -176°; C4-O6-C7-C8 68°; O1-C2-C13-C14 -5°; hydrogen bond O5-H···O1 1.50 Å,2.3

**O=C(/C=C(/O)S)CC1CCC1**

conformer,shape,energy above the lowest (kJ/mol)
1,O1-C2-C3-C4 0°; C3-C4-O5-H13 -180°; C3-C4-S6-H14 0°; O1-C2-C7-C8 -3°; C2-C7-C8-C9 -70°,0.0
2,O1-C2-C3-C4 1°; C3-C4-O5-H13 0°; C3-C4-S6-H14 0°; O1-C2-C7-C8 -1°; C2-C7-C8-C9 -70°,2.6
3,O1-C2-C3-C4 -1°; C3-C4-O5-H13 179°; C3-C4-S6-H14 0°; O1-C2-C7-C8 4°; C2-C7-C8-C9 172°,3.1

**O=C(/C=C(\O)S)CCl**

conformer,shape,energy above the lowest (kJ/mol)
1,O1-C2-C3-C4 0°; C3-C4-O5-H10 0°; C3-C4-S6-H11 -179°; O1-C2-C7-Cl8 179°; hydrogen bond O5-H···O1 1.57 Å,0.0
2,O1-C2-C3-C4 0°; C3-C4-O5-H10 0°; C3-C4-S6-H11 1°; O1-C2-C7-Cl8 180°; hydrogen bond O5-H···O1 1.57 Å,2.2

13
O=C(/C=C(\O)S)CCl conformer 1, 0.0 kJ/mol
O 0.8727 1.4321 0.3498
C -0.1163 0.8471 -0.1322
C -0.2686 -0.5677 -0.1103
C 0.7192 -1.3170 0.4771
O 1.7960 -0.7926 1.0140
S 0.5989 -3.0545 0.5476
C -1.1581 1.7613 -0.7424
Cl -2.5654 0.9532 -1.4611
H -1.1342 -1.0435 -0.5366
H 1.6915 0.2030 0.8803
H 1.7591 -3.2032 1.1958
H -1.5166 2.4296 0.0352
H -0.6782 2.3521 -1.5172

13
O=C(/C=C(\O)S)CCl conformer 2, 2.2 kJ/mol
O 0.7761 1.5359 -0.5967
C 0.6888 0.4914 0.0763
C -0.4293 -0.3875 0.0104
C -1.4580 -0.0636 -0.8389
O -1.4562 1.0137 -1.5875
S -2.9068 -1.0088 -1.0614
C 1.8745 0.2202 0.9791
Cl 1.7792 -1.2593 1.9556
H -0.4651 -1.2801 0.6084
H -0.5837 1.4751 -1.3795
H -2.5651 -1.9539 -0.1804
H 2.7631 0.1544 0.3583
H 1.9826 1.0623 1.6564

**O=C(/C=C(/O)S)C[N+](=O)[O-]**

conformer,shape,energy above the lowest (kJ/mol)
1,O1-C2-C3-C4 -1°; C3-C4-O5-H12 0°; C3-C4-S6-H13 0°; O1-C2-C7-N8 177°; C2-C7-N8-O9 -88°,0.0
2,O1-C2-C3-C4 0°; C3-C4-O5-H12 -180°; C3-C4-S6-H13 0°; O1-C2-C7-N8 177°; C2-C7-N8-O9 89°,0.5
3,O1-C2-C3-C4 0°; C3-C4-O5-H12 -179°; C3-C4-S6-H13 1°; O1-C2-C7-N8 -87°; C2-C7-N8-O9 122°,7.0

15
O=C(/C=C(/O)S)C[N+](=O)[O-] conformer 1, 0.0 kJ/mol
O -1.4408 -0.9858 -1.0238
C -0.5449 -0.6226 -0.2650
C 0.0481 0.6815 -0.2076
C -0.2971 1.7274 -1.0149
O 0.2989 2.9244 -0.9132
S -1.4896 1.7461 -2.2600
C -0.0547 -1.7073 0.6946
N 1.0786 -1.2700 1.5451
O 2.2056 -1.4267 1.0994
O 0.8068 -0.7349 2.6104
H 0.8261 0.8637 0.5213
H 0.9631 2.8920 -0.2164
H -1.8138 0.4491 -2.0337
H 0.2845 -2.5549 0.1091
H -0.8710 -1.9819 1.3547

15
O=C(/C=C(/O)S)C[N+](=O)[O-] conformer 2, 0.5 kJ/mol
O -1.6456 -1.0305 0.2033
C -0.6256 -0.3613 0.3944
C 0.2642 0.1364 -0.6072
C 0.0905 -0.0691 -1.9444
O 1.0043 0.4579 -2.7715
S -1.1985 -0.9451 -2.6928
C -0.3467 -0.0620 1.8640
N 0.9220 0.6745 2.0851
O 0.8734 1.8951 2.0500
O 1.9337 0.0087 2.2449
H 1.1290 0.7151 -0.3199
H 0.7844 0.2529 -3.6859
H -1.7577 -1.2252 -1.4716
H -1.1517 0.5545 2.2508
H -0.2759 -1.0020 2.4007

15
O=C(/C=C(/O)S)C[N+](=O)[O-] conformer 3, 7.0 kJ/mol
O 0.2778 -0.4707 -1.6424
C -0.1691 -0.4062 -0.4935
C 0.5713 -0.0971 0.6911
C 1.9054 0.1819 0.7104
O 2.4632 0.4593 1.8983
S 2.9630 0.2140 -0.6571
C -1.6582 -0.6842 -0.3191
N -2.4226 0.5859 -0.5284
O -3.2704 0.5991 -1.4022
O -2.1396 1.5185 0.2080
H 0.0473 -0.0510 1.6334
H 3.4005 0.6495 1.7898
H 1.9301 -0.1001 -1.5034
H -1.9012 -1.0142 0.6868
H -1.9974 -1.3848 -1.0717

**O=C(/C=C(\O)S)C[N+](=O)[O-]**

conformer,shape,energy above the lowest (kJ/mol)
1,O1-C2-C3-C4 0°; C3-C4-O5-H12 0°; C3-C4-S6-H13 -179°; O1-C2-C7-N8 179°; C2-C7-N8-O9 89°; hydrogen bond O5-H···O1 1.59 Å,0.0
2,O1-C2-C3-C4 -1°; C3-C4-O5-H12 0°; C3-C4-S6-H13 -1°; O1-C2-C7-N8 180°; C2-C7-N8-O9 90°; hydrogen bond O5-H···O1 1.59 Å,1.8

15
O=C(/C=C(\O)S)C[N+](=O)[O-] conformer 1, 0.0 kJ/mol
O 0.8226 1.7046 0.1984
C 0.5888 0.5280 -0.1252
C -0.5929 -0.1721 0.2422
C -1.5254 0.4855 1.0062
O -1.3781 1.7263 1.4072
S -2.9913 -0.3095 1.5043
C 1.6720 -0.1365 -0.9586
N 1.3469 -1.5456 -1.2910
O 0.7054 -1.7439 -2.3117
O 1.7039 -2.4033 -0.4980
H -0.7697 -1.1907 -0.0608
H -0.4916 2.0212 1.0345
H -3.4677 0.7677 2.1379
H 1.7795 0.4047 -1.8930
H 2.5977 -0.1365 -0.3925

15
O=C(/C=C(\O)S)C[N+](=O)[O-] conformer 2, 1.8 kJ/mol
O 1.8880 -0.2807 -0.6657
C 0.6652 -0.1010 -0.5458
C 0.0002 0.0209 0.7058
C 0.7522 -0.0760 1.8516
O 2.0494 -0.2702 1.8401
S 0.1251 0.0342 3.4721
C -0.1047 -0.0186 -1.8545
N -1.5578 0.1920 -1.6408
O -1.9515 1.3466 -1.5741
O -2.2507 -0.8040 -1.4966
H -1.0634 0.1754 0.7651
H 2.3052 -0.3200 0.8703
H -1.1420 0.2331 3.0954
H 0.0166 -0.9533 -2.3922
H 0.2682 0.8217 -2.4306